Calculated reaction thermochemistry (isolated molecules, 298.15 K, machine-learned potential, ±0.04 eV):

reaction: ΔH (eV), Gibbs energy of reaction (eV)
CSc1cnc(Cc2ccccc2)nc1 + chlorine (ClCl) -> ClCSc1cnc(Cc2ccccc2)nc1 + hydrogen chloride (Cl): -1.165, -1.133
CSc1cnc(Cc2ccccc2)nc1 + chlorine (ClCl) -> CSc1cnc(Cc2cccc(Cl)c2)nc1 + hydrogen chloride (Cl): -1.292, -1.257
CSc1cnc(Cc2ccccc2)nc1 + nitric acid (O[N+](=O)[O-]) -> CSc1cnc(Cc2ccc([N+](=O)[O-])cc2)nc1 + water (O): -1.358, -1.288
CSc1cnc(Cc2ccccc2)nc1 + methane (C) -> CSc1cnc(C)nc1 + toluene (Cc1ccccc1): 0.107, -0.063
CSc1cnc(Cc2ccccc2)nc1 + nitric acid (O[N+](=O)[O-]) -> CSc1cnc(Cc2cccc([N+](=O)[O-])c2)nc1 + water (O): -1.350, -1.272
CSc1cnc(Cc2ccccc2)nc1 + chlorine (ClCl) -> CSc1cnc(C(Cl)c2ccccc2)nc1 + hydrogen chloride (Cl): -1.156, -1.127
CSc1cnc(Cc2ccccc2)nc1 + chlorine (ClCl) -> CSc1cnc(Cc2ccccc2)nc1Cl + hydrogen chloride (Cl): -1.325, -1.294
CSc1cnc(Cc2ccccc2)nc1 + hydrogen peroxide (OO) -> CS(=O)c1cnc(Cc2ccccc2)nc1 + water (O): -2.129, -2.066
CC(=O)OOCC1CCC1 + hydrogen ([H][H]) -> CCC(C)COOC(C)=O: -1.533, -1.198
CC(=O)OOCC1CCC1 + chlorine (ClCl) -> CC(=O)OOCC1CC(Cl)C1 + hydrogen chloride (Cl): -1.386, -1.354
CC(=O)OOCC1CCC1 + chlorine (ClCl) -> O=C(CCl)OOCC1CCC1 + hydrogen chloride (Cl): -0.975, -0.915
CC(=O)OOCC1CCC1 + hydrogen ([H][H]) -> acetic acid (CC(=O)O) + hydroxymethylcyclobutane (OCC1CCC1): -3.191, -3.349
CC(=O)OOCC1CCC1 + methane (C) -> ethane (CC) + O=COOCC1CCC1: 0.437, 0.428
CC(=O)OOCC1CCC1 + hydrogen ([H][H]) -> CCCCCOOC(C)=O: -1.467, -1.167
Cc1cccc(NC(=O)CC(=O)O)c1 + methylamine (CN) -> CNC(=O)CC(=O)Nc1cccc(C)c1 + water (O): -0.392, -0.360
Cc1cccc(NC(=O)CC(=O)O)c1 -> CC(=O)Nc1cccc(C)c1 + carbon dioxide (O=C=O): -0.292, -0.800
Cc1cccc(NC(=O)CC(=O)O)c1 + water (O) -> Cc1cccc(N)c1 + malonic acid (O=C(O)CC(=O)O): 0.236, 0.160
Cc1cccc(NC(=O)CC(=O)O)c1 + methanol (CO) -> COC(=O)CC(=O)Nc1cccc(C)c1 + water (O): -0.238, -0.178
Cc1cccc(NC(=O)CC(=O)O)c1 + methane (C) -> CCC(=O)Nc1cccc(C)c1 + formic acid (O=CO): 0.417, 0.299
Cc1cccc(NC(=O)CC(=O)O)c1 + chlorine (ClCl) -> Cc1cccc(NC(=O)C(Cl)C(=O)O)c1 + hydrogen chloride (Cl): -0.932, -0.901
Cc1cccc(NC(=O)CC(=O)O)c1 + methane (C) -> CC(=O)Nc1cccc(C)c1 + acetic acid (CC(=O)O): 0.102, -0.060
Cc1cccc(NC(=O)CC(=O)O)c1 + chlorine (ClCl) -> O=C(O)CC(=O)Nc1cccc(CCl)c1 + hydrogen chloride (Cl): -1.176, -1.131